Molecules relaxed and distorted, calculated positions (Å). Atoms in the order of the SMILES, hydrogens last

C1CC1[C@H]1C[C@@H]1[C@@H]1CO1

0.266 eV higher:
atom,x (Å),y (Å),z (Å)
C1,2.523,-0.076,-1.421
C2,2.209,-1.353,-0.603
C3,1.802,0.052,-0.109
C4,0.397,0.550,-0.072
C5,-0.714,-0.131,-0.825
C6,-0.670,-0.203,0.674
C7,-1.668,0.551,1.481
C8,-3.092,0.548,1.153
O9,-2.269,1.677,0.839
H10,1.947,0.138,-2.311
H11,3.564,0.199,-1.469
H12,2.933,-1.855,-0.148
H13,1.352,-1.925,-1.038
H14,2.409,0.381,0.725
H15,0.300,1.627,-0.028
H16,-1.461,0.515,-1.261
H17,-0.497,-1.033,-1.377
H18,-0.362,-1.149,1.103
H19,-1.391,0.743,2.513
H20,-3.423,-0.021,0.293
H21,-3.828,0.724,1.927

Relaxed:
atom,x (Å),y (Å),z (Å)
C1,2.523,-0.076,-1.421
C2,2.146,-1.309,-0.644
C3,1.802,0.052,-0.109
C4,0.397,0.550,-0.072
C5,-0.714,-0.131,-0.825
C6,-0.670,-0.203,0.674
C7,-1.668,0.551,1.481
C8,-3.092,0.548,1.153
O9,-2.269,1.677,0.839
H10,1.947,0.138,-2.311
H11,3.564,0.199,-1.469
H12,2.933,-1.855,-0.148
H13,1.352,-1.925,-1.038
H14,2.409,0.381,0.725
H15,0.300,1.627,-0.028
H16,-1.461,0.515,-1.261
H17,-0.497,-1.033,-1.377
H18,-0.362,-1.149,1.103
H19,-1.391,0.743,2.513
H20,-3.423,-0.021,0.293
H21,-3.828,0.724,1.927

N[C@H]1O[C@H]1OC(F)(F)F

Relaxed:
atom,x (Å),y (Å),z (Å)
N1,-2.052,0.020,0.739
C2,-0.818,-0.341,1.286
O3,-0.008,-1.402,0.665
C4,0.416,-0.074,0.577
O5,0.254,0.544,-0.677
C6,1.337,0.500,-1.479
F7,1.748,-0.742,-1.711
F8,2.372,1.162,-0.955
F9,1.016,1.066,-2.626
H10,-2.022,0.079,-0.267
H11,-2.794,-0.597,1.031
H12,-0.803,-0.390,2.365
H13,1.355,0.177,1.052

5.966 eV higher:
atom,x (Å),y (Å),z (Å)
N1,-2.116,0.004,0.845
C2,-0.773,-0.326,1.412
O3,-0.033,-1.221,0.578
C4,0.370,-0.098,0.651
O5,0.265,0.668,-0.539
C6,1.261,0.686,-1.526
F7,1.600,-0.735,-1.678
F8,2.486,1.104,-0.860
F9,0.886,1.145,-2.696
H10,-2.071,0.010,-0.201
H11,-2.790,-0.536,1.007
H12,-0.745,-0.385,2.207
H13,1.253,0.018,1.041

C=CC[C@H](C=C)[S@](C)=O

0.195 eV higher:
atom,x (Å),y (Å),z (Å)
C1,1.563,0.786,2.935
C2,0.765,1.100,1.927
C3,-0.359,0.201,1.468
C4,-0.114,-0.280,-0.014
C5,-0.149,0.828,-0.990
C6,0.882,1.153,-1.782
S7,-1.483,-1.466,-0.339
C8,-0.996,-1.933,-2.020
O9,-2.710,-0.736,-0.423
H10,1.448,-0.121,3.483
H11,2.390,1.408,3.222
H12,0.916,1.990,1.354
H13,-0.461,-0.693,2.087
H14,-1.299,0.742,1.435
H15,0.794,-0.839,-0.073
H16,-1.088,1.408,-1.035
H17,0.798,1.999,-2.466
H18,1.802,0.638,-1.751
H19,-1.749,-2.629,-2.353
H20,-0.007,-2.416,-1.986
H21,-1.033,-1.020,-2.625

Relaxed:
atom,x (Å),y (Å),z (Å)
C1,1.576,0.754,2.931
C2,0.781,1.067,1.908
C3,-0.343,0.201,1.432
C4,-0.125,-0.281,-0.008
C5,-0.154,0.834,-0.996
C6,0.868,1.157,-1.788
S7,-1.471,-1.482,-0.339
C8,-1.000,-1.929,-2.011
O9,-2.727,-0.698,-0.439
H10,1.436,-0.164,3.487
H11,2.379,1.405,3.241
H12,0.947,1.992,1.368
H13,-0.445,-0.663,2.092
H14,-1.288,0.749,1.462
H15,0.806,-0.851,-0.079
H16,-1.083,1.392,-1.041
H17,0.800,1.982,-2.481
H18,1.802,0.611,-1.753
H19,-1.741,-2.645,-2.354
H20,-0.013,-2.389,-1.993
H21,-1.006,-1.041,-2.638

CC(=O)[C@H]1C(=O)NC(=O)[C@@H]1[Si](C)(C)C

2.124 eV higher:
atom,x (Å),y (Å),z (Å)
C1,1.755,3.002,1.272
C2,0.448,2.274,1.061
O3,-0.669,2.799,1.001
C4,0.556,0.798,0.853
C5,0.819,-0.008,2.267
O6,1.817,0.254,3.007
N7,-0.145,-0.892,2.471
C8,-1.187,-0.925,1.411
O9,-2.048,-1.620,1.601
C10,-0.747,-0.018,0.362
Si11,-0.518,-0.856,-1.350
C12,0.192,0.248,-2.461
C13,-2.248,-1.380,-1.923
C14,0.608,-2.355,-1.045
H15,2.369,2.889,0.368
H16,2.188,2.519,2.102
H17,1.459,4.037,1.497
H18,1.466,0.515,0.290
H19,-0.237,-1.309,3.316
H20,-1.515,0.748,0.246
H21,-0.387,1.230,-2.510
H22,0.261,-0.123,-3.475
H23,1.232,0.639,-2.138
H24,-2.693,-2.108,-1.117
H25,-2.800,-0.536,-2.054
H26,-2.047,-2.004,-2.714
H27,1.587,-2.036,-0.578
H28,0.830,-2.889,-1.907
H29,0.138,-3.059,-0.286

Relaxed:
atom,x (Å),y (Å),z (Å)
C1,1.677,2.987,1.297
C2,0.398,2.242,1.053
O3,-0.679,2.783,0.972
C4,0.528,0.721,0.898
C5,0.816,0.083,2.259
O6,1.747,0.308,2.992
N7,-0.193,-0.819,2.498
C8,-1.152,-0.902,1.493
O9,-2.112,-1.630,1.540
C10,-0.740,0.035,0.391
Si11,-0.539,-0.884,-1.259
C12,0.216,0.329,-2.460
C13,-2.206,-1.456,-1.846
C14,0.610,-2.326,-0.968
H15,2.310,2.901,0.412
H16,2.216,2.528,2.125
H17,1.465,4.032,1.497
H18,1.414,0.534,0.285
H19,-0.241,-1.367,3.343
H20,-1.538,0.772,0.269
H21,-0.391,1.232,-2.538
H22,0.283,-0.111,-3.455
H23,1.226,0.627,-2.169
H24,-2.683,-2.076,-1.087
H25,-2.862,-0.607,-2.048
H26,-2.117,-2.037,-2.765
H27,1.574,-2.005,-0.570
H28,0.801,-2.862,-1.899
H29,0.171,-3.034,-0.263

COC/C=C/c1cccc(B(O)O)c1

0.654 eV higher:
atom,x (Å),y (Å),z (Å)
C1,0.831,3.829,1.858
O2,1.242,4.244,0.573
C3,1.802,3.182,-0.179
C4,0.788,2.154,-0.572
C5,0.989,0.827,-0.162
C6,-0.050,-0.210,-0.583
C7,-1.076,-0.048,-1.521
C8,-1.947,-1.090,-1.800
C9,-1.803,-2.313,-1.150
C10,-0.785,-2.515,-0.217
B11,-0.584,-3.877,0.529
O12,-1.373,-4.976,0.344
O13,0.441,-3.976,1.421
C14,0.080,-1.448,0.048
H15,0.479,4.715,2.379
H16,0.025,3.093,1.809
H17,1.667,3.393,2.413
H18,2.229,3.652,-1.064
H19,2.614,2.705,0.384
H20,-0.059,2.517,-1.145
H21,1.736,0.557,0.370
H22,-1.187,0.892,-2.044
H23,-2.733,-0.953,-2.530
H24,-2.499,-3.108,-1.394
H25,-2.078,-4.843,-0.288
H26,0.479,-4.846,1.822
H27,0.876,-1.590,0.768

Relaxed:
atom,x (Å),y (Å),z (Å)
C1,0.831,3.829,1.858
O2,1.242,4.244,0.573
C3,1.802,3.182,-0.179
C4,0.788,2.154,-0.572
C5,0.887,0.864,-0.235
C6,-0.050,-0.210,-0.583
C7,-1.076,-0.048,-1.521
C8,-1.947,-1.090,-1.800
C9,-1.803,-2.313,-1.150
C10,-0.785,-2.515,-0.217
B11,-0.584,-3.877,0.529
O12,-1.373,-4.976,0.344
O13,0.441,-3.976,1.421
C14,0.080,-1.448,0.048
H15,0.479,4.715,2.379
H16,0.025,3.093,1.809
H17,1.667,3.393,2.413
H18,2.229,3.652,-1.064
H19,2.614,2.705,0.384
H20,-0.059,2.517,-1.145
H21,1.736,0.557,0.370
H22,-1.187,0.892,-2.044
H23,-2.733,-0.953,-2.530
H24,-2.499,-3.108,-1.394
H25,-2.078,-4.843,-0.288
H26,0.479,-4.846,1.822
H27,0.876,-1.590,0.768

CS(=O)(=O)C#CCc1cccs1

Relaxed:
atom,x (Å),y (Å),z (Å)
C1,-3.497,0.715,-1.510
S2,-2.228,-0.336,-2.128
O3,-2.422,-1.646,-1.595
O4,-2.113,-0.134,-3.535
C5,-0.831,0.321,-1.382
C6,0.167,0.742,-0.848
C7,1.379,1.218,-0.192
C8,1.837,0.278,0.891
C9,1.319,-0.934,1.244
C10,2.028,-1.541,2.320
C11,3.068,-0.774,2.758
S12,3.193,0.685,1.868
H13,-3.292,1.734,-1.823
H14,-4.420,0.354,-1.958
H15,-3.533,0.625,-0.429
H16,1.184,2.209,0.221
H17,2.158,1.339,-0.948
H18,0.465,-1.374,0.752
H19,1.775,-2.498,2.746
H20,3.764,-0.984,3.551

1.437 eV higher:
atom,x (Å),y (Å),z (Å)
C1,-3.497,0.715,-1.510
S2,-2.228,-0.336,-2.128
O3,-2.398,-1.489,-1.659
O4,-2.113,-0.134,-3.535
C5,-0.831,0.321,-1.382
C6,0.167,0.742,-0.848
C7,1.379,1.218,-0.192
C8,1.837,0.278,0.891
C9,1.319,-0.934,1.244
C10,2.028,-1.541,2.320
C11,3.068,-0.774,2.758
S12,3.193,0.685,1.868
H13,-3.292,1.734,-1.823
H14,-4.420,0.354,-1.958
H15,-3.533,0.625,-0.429
H16,1.184,2.209,0.221
H17,2.158,1.339,-0.948
H18,0.465,-1.374,0.752
H19,1.775,-2.498,2.746
H20,3.764,-0.984,3.551